## Bond dissociation enthalpies, calculated (gas phase, 298.15 K, from a machine-learned potential, ±0.5 kcal/mol)

### C#Cc1cc(Br)no1

bond	radicals formed	bond dissociation enthalpy (kcal/mol)
C-C	[C]#C + Brc1c[c]on1	143.9
C-H	[C]#Cc1cc(Br)no1 + [H]	132.3
C-H	C#Cc1[c]c(Br)no1 + [H]	123.1
C-Br	C#Cc1c[c]no1 + [Br]	83.0

### C#Cc1cc(Br)on1

bond	radicals formed	bond dissociation enthalpy (kcal/mol)
C-C	[C]#C + Brc1c[c]no1	141.2
C-H	[C]#Cc1cc(Br)on1 + [H]	134.3
C-H	C#Cc1[c]c(Br)on1 + [H]	123.1
C-Br	C#Cc1c[c]on1 + [Br]	84.2

### C#Cc1cc(C=C)on1

bond	radicals formed	bond dissociation enthalpy (kcal/mol)
C-C	[C]#C + C=Cc1c[c]no1	141.7
C-H	[C]#Cc1cc(C=C)on1 + [H]	134.1
C-C	C#Cc1c[c]on1 + [CH]=C	124.7
C-H	C#Cc1[c]c(C=C)on1 + [H]	122.1
C-H	[CH]=Cc1cc(C#C)no1 + [H]	112.8
C-H	C#Cc1cc([C]=C)on1 + [H]	106.0

### C#Cc1cc(C=O)on1

bond	radicals formed	bond dissociation enthalpy (kcal/mol)
C-C	[C]#C + O=Cc1c[c]no1	142.1
C-H	[C]#Cc1cc(C=O)on1 + [H]	134.4
C-H	C#Cc1[c]c(C=O)on1 + [H]	123.3
C-C	C#Cc1c[c]on1 + [CH]=O	101.9
C-H	C#Cc1cc([C]=O)on1 + [H]	92.6

### C#Cc1cc(CN)no1

bond	radicals formed	bond dissociation enthalpy (kcal/mol)
C-C	[C]#C + NCc1c[c]on1	143.9
C-H	[C]#Cc1cc(CN)no1 + [H]	131.0
C-H	C#Cc1[c]c(CN)no1 + [H]	121.9
C-C	C#Cc1c[c]no1 + [CH2]N	101.8
N-H	C#Cc1cc(C[NH])no1 + [H]	100.7
C-H	C#Cc1cc([CH]N)no1 + [H]	83.5
C-N	C#Cc1cc([CH2])no1 + [NH2]	76.6

### C#Cc1cc(O)on1

bond	radicals formed	bond dissociation enthalpy (kcal/mol)
C-C	[C]#C + Oc1c[c]no1	140.8
C-H	[C]#Cc1cc(O)on1 + [H]	134.1
C-H	C#Cc1[c]c(O)on1 + [H]	123.5
C-O	C#Cc1c[c]on1 + [OH]	118.8
O-H	C#Cc1cc([O])on1 + [H]	78.6

### C#Cc1cc(OC)on1

bond	radicals formed	bond dissociation enthalpy (kcal/mol)
C-C	[C]#C + COc1c[c]no1	140.8
C-H	[C]#Cc1cc(OC)on1 + [H]	133.7
C-H	C#Cc1[c]c(OC)on1 + [H]	122.5
C-O	C#Cc1c[c]on1 + C[O]	109.4
C-H	C#Cc1cc(O[CH2])on1 + [H]	99.9
C-O	C#Cc1cc([O])on1 + [CH3]	56.3

### C#Cc1cc(SC)no1

bond	radicals formed	bond dissociation enthalpy (kcal/mol)
C-C	[C]#C + CSc1c[c]on1	143.7
C-H	[C]#Cc1cc(SC)no1 + [H]	131.5
C-H	C#Cc1[c]c(SC)no1 + [H]	122.3
C-H	C#Cc1cc(S[CH2])no1 + [H]	96.0
C-S	C#Cc1c[c]no1 + C[S]	92.0
C-S	C#Cc1cc([S])no1 + [CH3]	72.9